# Calculated heats of reaction (gas phase, 298.15 K, ±0.8 kcal/mol)

{"reaction": "CC(=O)Nc1ncc(O)cn1 + ClCl = O=C(CCl)Nc1ncc(O)cn1 + Cl", "reaction_enthalpy_kcal_per_mol": -24.0}
{"reaction": "CC(=O)Nc1ncc(O)cn1 + O = CC(=O)O + Nc1ncc(O)cn1", "reaction_enthalpy_kcal_per_mol": -2.2}
{"reaction": "CC(=O)Nc1ncc(OC(C)=O)cn1 + ClCl = CC(=O)Nc1ncc(OC(C)=O)c(Cl)n1 + Cl", "reaction_enthalpy_kcal_per_mol": -30.3}
{"reaction": "CC(=O)Nc1ncc(OC(C)=O)cn1 + O = CC(=O)Nc1ncc(O)cn1 + CC(=O)O", "reaction_enthalpy_kcal_per_mol": -1.3}
{"reaction": "CC(=O)Oc1cnc(Br)nc1 + C = CC + O=COc1cnc(Br)nc1", "reaction_enthalpy_kcal_per_mol": 10.9}
{"reaction": "CC(=O)Oc1cnc(Br)nc1 + Cl = CC(=O)Oc1cnc(Cl)nc1 + Br", "reaction_enthalpy_kcal_per_mol": 0.2}
{"reaction": "CC(=O)Oc1cnc(C#N)nc1 + O[N+](=O)[O-] = CC(=O)Oc1cnc(C#N)nc1[N+](=O)[O-] + O", "reaction_enthalpy_kcal_per_mol": -21.2}
{"reaction": "CC(=O)Oc1cnc(C#N)nc1 + ClCl = CC(=O)Oc1cnc(C#N)nc1Cl + Cl", "reaction_enthalpy_kcal_per_mol": -28.9}
{"reaction": "CC(=O)Oc1cnc(C(=O)O)nc1 = CC(=O)Oc1cncnc1 + O=C=O", "reaction_enthalpy_kcal_per_mol": -8.5}
{"reaction": "CC(=O)Oc1cnc(C(=O)O)nc1 + C = CC + O=COc1cnc(C(=O)O)nc1", "reaction_enthalpy_kcal_per_mol": 11.1}
{"reaction": "CC(=O)Oc1cnc(C(C)(C)C)nc1 + O[N+](=O)[O-] = CC(=O)Oc1cnc(C(C)(C)C)nc1[N+](=O)[O-] + O", "reaction_enthalpy_kcal_per_mol": -25.0}
{"reaction": "CC(=O)Oc1cnc(C(C)(C)C)nc1 + O = CC(=O)O + CC(C)(C)c1ncc(O)cn1", "reaction_enthalpy_kcal_per_mol": -1.6}